## Electron affinities of radicals (calculated, isolated molecules, 298.15 K, ±0.02 eV)

radical	anion	electron affinity (eV)
[O]C(B(O)O)C(O)CO	[O-]C(B(O)O)C(O)CO	3.004
[O]C(CO)C(O)B(O)O	[O-]C(CO)C(O)B(O)O	3.074
[O]B(O)C(O)C(O)CO	[O-]B(O)C(O)C(O)CO	3.929